Computed positions (Å), molecules relaxed and distorted. Atoms in the order of the SMILES, hydrogens last

**C=CC[C@H](N)CSC**

Relaxed:
21
positions
C -0.470 -2.742 -1.653
C -0.519 -2.229 -0.424
C 0.587 -1.429 0.192
C 0.154 -0.035 0.658
N -0.846 -0.161 1.713
C -0.442 0.759 -0.495
S -0.886 2.460 -0.083
C 0.758 3.180 0.069
H -1.291 -3.315 -2.058
H 0.398 -2.604 -2.285
H -1.402 -2.374 0.185
H 0.982 -1.962 1.063
H 1.410 -1.329 -0.520
H 1.059 0.484 0.999
H -1.189 0.759 1.962
H -0.431 -0.561 2.546
H 0.246 0.771 -1.343
H -1.368 0.285 -0.819
H 1.319 3.043 -0.854
H 1.311 2.756 0.903
H 0.622 4.245 0.244

5.753 eV higher:
21
positions
C -0.454 -2.654 -1.719
C -0.413 -2.267 -0.368
C 0.618 -1.337 0.190
C 0.261 -0.045 0.619
N -0.748 -0.146 1.737
C -0.474 0.905 -0.545
S -0.777 2.454 -0.170
C 0.919 3.085 0.020
H -1.467 -3.244 -2.003
H 0.373 -2.446 -2.141
H -1.404 -2.312 0.294
H 1.065 -1.981 1.033
H 1.484 -1.354 -0.443
H 0.879 0.503 0.882
H -1.082 0.831 1.868
H -0.558 -0.514 2.451
H 0.280 0.694 -1.312
H -1.364 0.188 -0.798
H 1.383 2.933 -0.901
H 1.434 2.806 0.919
H 0.463 4.136 0.294

**COC(=O)COC(=O)OCCCl**

Relaxed:
21
positions
C 3.410 2.070 1.313
O 3.065 0.820 0.700
C 1.951 0.856 -0.039
O 1.270 1.826 -0.215
C 1.698 -0.512 -0.636
O 0.476 -0.539 -1.348
C -0.601 -0.506 -0.559
O -0.589 -0.543 0.642
O -1.678 -0.451 -1.338
C -2.925 -0.387 -0.630
C -3.323 -1.766 -0.149
Cl -4.949 -1.666 0.569
H 2.607 2.398 1.967
H 3.586 2.826 0.553
H 4.312 1.875 1.880
H 1.712 -1.257 0.157
H 2.475 -0.736 -1.360
H -3.641 -0.014 -1.354
H -2.841 0.303 0.205
H -2.645 -2.125 0.616
H -3.369 -2.469 -0.975

0.252 eV higher:
21
positions
C 3.410 2.070 1.313
O 3.065 0.820 0.700
C 1.951 0.856 -0.039
O 1.270 1.826 -0.215
C 1.761 -0.529 -0.694
O 0.476 -0.539 -1.348
C -0.601 -0.506 -0.559
O -0.589 -0.543 0.642
O -1.678 -0.451 -1.338
C -2.925 -0.387 -0.630
C -3.323 -1.766 -0.149
Cl -4.949 -1.666 0.569
H 2.607 2.398 1.967
H 3.586 2.826 0.553
H 4.312 1.875 1.880
H 1.712 -1.257 0.157
H 2.475 -0.736 -1.360
H -3.641 -0.014 -1.354
H -2.841 0.303 0.205
H -2.645 -2.125 0.616
H -3.369 -2.469 -0.975

**CC/C=C/C=C\P(C)C**

Relaxed:
24
positions
C -1.682 -3.262 -2.362
C -2.178 -1.986 -1.685
C -1.468 -1.728 -0.396
C -0.716 -0.648 -0.139
C -0.029 -0.457 1.126
C 0.745 0.593 1.458
P 1.094 2.013 0.382
C 0.692 3.356 1.573
C 2.924 2.042 0.553
H -1.812 -4.124 -1.707
H -2.231 -3.455 -3.283
H -0.623 -3.183 -2.604
H -2.043 -1.131 -2.349
H -3.250 -2.077 -1.495
H -1.563 -2.491 0.374
H -0.604 0.122 -0.894
H -0.166 -1.250 1.858
H 1.199 0.599 2.447
H -0.387 3.408 1.713
H 1.028 4.309 1.165
H 1.170 3.196 2.540
H 3.236 1.975 1.597
H 3.308 2.970 0.128
H 3.356 1.210 -0.001

0.533 eV higher:
24
positions
C -1.682 -3.262 -2.362
C -2.178 -1.986 -1.685
C -1.468 -1.728 -0.396
C -0.716 -0.648 -0.139
C -0.029 -0.457 1.126
C 0.745 0.593 1.458
P 1.094 2.013 0.382
C 0.562 3.362 1.589
C 2.924 2.042 0.553
H -1.812 -4.124 -1.707
H -2.231 -3.455 -3.283
H -0.623 -3.183 -2.604
H -2.043 -1.131 -2.349
H -3.250 -2.077 -1.495
H -1.563 -2.491 0.374
H -0.604 0.122 -0.894
H -0.166 -1.250 1.858
H 1.199 0.599 2.447
H -0.387 3.408 1.713
H 1.028 4.309 1.165
H 1.170 3.196 2.540
H 3.236 1.975 1.597
H 3.308 2.970 0.128
H 3.356 1.210 -0.001

**C=C[C@H](O/C=C/OC(C)=O)c1ccc(C#N)cc1**

Relaxed:
31
positions
C -2.608 1.522 -2.970
C -2.227 1.677 -1.705
C -0.975 1.101 -1.109
O -0.299 0.371 -2.118
C 0.987 0.018 -1.859
C 1.669 0.256 -0.740
O 2.982 -0.189 -0.692
C 3.675 0.120 0.434
C 5.058 -0.446 0.364
O 3.215 0.755 1.344
C -1.318 0.229 0.082
C -1.832 -1.050 -0.125
C -2.176 -1.848 0.953
C -2.016 -1.363 2.254
C -2.372 -2.187 3.373
N -2.662 -2.856 4.272
C -1.508 -0.081 2.468
C -1.159 0.706 1.379
H -2.007 0.964 -3.670
H -3.530 1.960 -3.321
H -2.838 2.237 -1.007
H -0.331 1.922 -0.770
H 1.436 -0.504 -2.691
H 1.314 0.745 0.149
H 5.626 -0.116 1.226
H 5.544 -0.129 -0.557
H 5.001 -1.533 0.351
H -1.955 -1.414 -1.136
H -2.570 -2.842 0.800
H -1.378 0.282 3.477
H -0.746 1.693 1.544

0.930 eV higher:
31
positions
C -2.590 1.506 -2.981
C -2.240 1.699 -1.661
C -0.970 1.080 -1.125
O -0.275 0.378 -2.127
C 0.957 0.019 -1.877
C 1.672 0.242 -0.698
O 2.998 -0.187 -0.682
C 3.667 0.165 0.400
C 5.057 -0.476 0.373
O 3.239 0.753 1.339
C -1.315 0.226 0.119
C -1.815 -1.054 -0.120
C -2.187 -1.855 0.943
C -1.989 -1.336 2.268
C -2.408 -2.208 3.389
N -2.652 -2.866 4.266
C -1.505 -0.061 2.419
C -1.150 0.685 1.366
H -1.995 0.972 -3.657
H -3.502 1.969 -3.316
H -2.854 2.240 -1.001
H -0.330 1.929 -0.798
H 1.438 -0.517 -2.655
H 1.311 0.751 0.140
H 5.647 -0.089 1.237
H 5.527 -0.139 -0.557
H 4.970 -1.535 0.335
H -1.963 -1.403 -1.129
H -2.571 -2.876 0.765
H -1.377 0.274 3.505
H -0.731 1.690 1.559

**CO/C=C/C=C\C=C\CC(=O)O**

5.011 eV higher:
24
positions
C -2.679 -0.594 -1.308
O -2.409 0.002 -2.644
C -1.217 0.478 -2.627
C -0.272 0.293 -1.730
C 1.126 0.963 -2.069
C 2.212 0.915 -1.126
C 2.180 0.420 0.206
C 1.178 0.606 1.036
C 1.073 0.100 2.348
C -0.061 -0.791 2.701
O -1.013 -0.955 1.846
O -0.225 -1.426 3.967
H -3.872 -0.924 -1.412
H -2.111 -1.548 -1.325
H -2.595 -0.008 -0.526
H -0.993 1.003 -3.665
H -0.307 -0.190 -0.772
H 1.329 1.275 -2.976
H 3.328 1.173 -1.598
H 3.036 -0.310 0.529
H 0.519 1.186 0.801
H 1.957 -0.634 2.569
H 1.103 0.872 3.238
H -0.917 -1.816 3.837

Relaxed:
24
positions
C -2.746 -0.634 -1.326
O -2.431 0.053 -2.528
C -1.160 0.489 -2.634
C -0.176 0.351 -1.730
C 1.155 0.855 -2.000
C 2.207 0.825 -1.156
C 2.170 0.328 0.221
C 1.200 0.603 1.099
C 1.120 0.016 2.468
C -0.152 -0.771 2.655
O -1.032 -0.894 1.843
O -0.208 -1.339 3.876
H -3.795 -0.901 -1.401
H -2.137 -1.532 -1.222
H -2.582 0.004 -0.457
H -1.004 0.998 -3.577
H -0.357 -0.153 -0.792
H 1.322 1.259 -2.993
H 3.168 1.155 -1.530
H 2.997 -0.303 0.539
H 0.395 1.268 0.810
H 1.961 -0.646 2.674
H 1.131 0.784 3.246
H -1.047 -1.815 3.916

**COC(=O)COC(=N)COc1ccccc1**

Relaxed:
29
positions
C 1.844 3.332 -2.264
O 1.400 2.158 -2.958
C 0.434 1.480 -2.333
O -0.062 1.802 -1.287
C 0.032 0.275 -3.159
O -0.859 -0.543 -2.433
C -0.295 -1.213 -1.404
N 0.952 -1.238 -1.220
C -1.375 -1.868 -0.579
O -0.876 -2.423 0.611
C -0.680 -1.566 1.667
C -0.439 -2.182 2.894
C -0.225 -1.406 4.022
C -0.251 -0.015 3.937
C -0.487 0.585 2.709
C -0.700 -0.179 1.562
H 2.241 3.060 -1.290
H 1.019 4.027 -2.136
H 2.618 3.763 -2.888
H -0.508 0.614 -4.040
H 0.926 -0.267 -3.457
H 1.162 -1.793 -0.395
H -1.806 -2.691 -1.148
H -2.162 -1.138 -0.383
H -0.431 -3.261 2.940
H -0.043 -1.889 4.972
H -0.086 0.588 4.817
H -0.500 1.663 2.624
H -0.846 0.324 0.617

4.920 eV higher:
29
positions
C 1.904 3.240 -2.260
O 1.318 2.078 -2.946
C 0.372 1.617 -2.318
O -0.139 1.660 -1.211
C 0.080 0.289 -3.225
O -0.853 -0.490 -2.373
C -0.351 -1.168 -1.447
N 0.870 -1.223 -1.323
C -1.343 -1.879 -0.552
O -0.803 -2.418 0.644
C -0.753 -1.461 1.718
C -0.335 -2.170 2.894
C -0.396 -1.358 4.169
C -0.236 -0.086 3.912
C -0.540 0.568 2.696
C -0.712 -0.215 1.604
H 2.257 2.986 -1.282
H 0.908 3.973 -2.134
H 2.737 3.800 -2.919
H -0.530 0.679 -3.965
H 0.889 -0.300 -3.498
H 1.212 -1.714 -0.384
H -1.785 -2.771 -1.144
H -2.154 -1.198 -0.359
H -0.500 -3.288 2.927
H -0.086 -1.763 5.015
H 0.002 0.564 4.836
H -0.542 1.656 2.644
H -0.895 0.293 0.562